## Computed effects of one substituent (isolated molecules, 298.15 K, ±2 kJ/mol)

### Bond dissociation enthalpy

substituent: molecule; product; bond dissociation enthalpy (kJ/mol)
H: 2-nitrooxypyridine (O=[N+]([O-])Oc1ccccn1); O=[N+]([O-])Oc1c[c]ccn1 + [H]; 472.7
aminomethyl: NCc1cccnc1O[N+](=O)[O-]; NCc1[c]ccnc1O[N+](=O)[O-] + [H]; 471.7
ethynyl: C#Cc1cccnc1O[N+](=O)[O-]; C#Cc1[c]ccnc1O[N+](=O)[O-] + [H]; 478.1
acetamido: CC(=O)Nc1cccnc1O[N+](=O)[O-]; CC(=O)Nc1[c]ccnc1O[N+](=O)[O-] + [H]; 475.0
amino: Nc1cccnc1O[N+](=O)[O-]; Nc1[c]ccnc1O[N+](=O)[O-] + [H]; 474.4
carbamoyl: NC(=O)c1cccnc1O[N+](=O)[O-]; NC(=O)c1[c]ccnc1O[N+](=O)[O-] + [H]; 481.0
trifluoromethyl: O=[N+]([O-])Oc1ncccc1C(F)(F)F; O=[N+]([O-])Oc1ncc[c]c1C(F)(F)F + [H]; 479.1
tert-butyl: CC(C)(C)c1cccnc1O[N+](=O)[O-]; CC(C)(C)c1[c]ccnc1O[N+](=O)[O-] + [H]; 464.9

### Deprotonation enthalpy

substituent: molecule; product; deprotonation enthalpy (kJ/mol)
acetyl: CC(=O)NCOC(=O)C(O)C(C)=O; CC(=O)NCOC(=O)C([O-])C(C)=O; 1441.7
cyano: CC(=O)NCOC(=O)C(O)C#N; CC(=O)NCOC(=O)C([O-])C#N; 1451.3
fluoro: CC(=O)NCOC(=O)C(O)F; CC(=O)NCOC(=O)C([O-])F; 1440.3
hydroxymethyl: CC(=O)NCOC(=O)C(O)CO; CC(=O)NCOC(=O)C([O-])CO; 1484.0
ethynyl: C#CC(O)C(=O)OCNC(C)=O; C#CC([O-])C(=O)OCNC(C)=O; 1502.0
isopropyl: CC(=O)NCOC(=O)C(O)C(C)C; CC(=O)NCOC(=O)C([O-])C(C)C; 1525.6
aminomethyl: CC(=O)NCOC(=O)C(O)CN; CC(=O)NCOC(=O)C([O-])CN; 1497.0
methoxycarbonyl: COC(=O)C(O)C(=O)OCNC(C)=O; COC(=O)C([O-])C(=O)OCNC(C)=O; 1501.9
phenyl: CC(=O)NCOC(=O)C(O)c1ccccc1; CC(=O)NCOC(=O)C([O-])c1ccccc1; 1501.8
cyclopropyl: CC(=O)NCOC(=O)C(O)C1CC1; CC(=O)NCOC(=O)C([O-])C1CC1; 1516.7
methyl: CC(=O)NCOC(=O)C(C)O; CC(=O)NCOC(=O)C(C)[O-]; 1524.6
amino: CC(=O)NCOC(=O)C(N)O; CC(=O)NCOC(=O)C(N)[O-]; 1455.7
trifluoromethyl: CC(=O)NCOC(=O)C(O)C(F)(F)F; CC(=O)NCOC(=O)C([O-])C(F)(F)F; 1475.1
methoxy: COC(O)C(=O)OCNC(C)=O; COC([O-])C(=O)OCNC(C)=O; 1481.9
vinyl: C=CC(O)C(=O)OCNC(C)=O; C=CC([O-])C(=O)OCNC(C)=O; 1517.1
ethyl: CCC(O)C(=O)OCNC(C)=O; CCC([O-])C(=O)OCNC(C)=O; 1527.7
carbamoyl: CC(=O)NCOC(=O)C(O)C(N)=O; CC(=O)NCOC(=O)C([O-])C(N)=O; 1464.5
H: CC(=O)NCOC(=O)CO; CC(=O)NCOC(=O)C[O-]; 1533.8
formyl: CC(=O)NCOC(=O)C(O)C=O; CC(=O)NCOC(=O)C([O-])C=O; 1435.8
hydroxy: CC(=O)NCOC(=O)C(O)O; CC(=O)NCOC(=O)C([O-])O; 1441.1